## Calculated length of the C=N bond by substituent (gas phase)

substituent: molecule, length of the C=N bond (Å)
- ethyl: CCCC(=N)OC, 1.271
- dihydroxyboryl: COC(=N)CB(O)O, 1.267
- formyl: COC(=N)CC=O, 1.264
- trifluoromethyl: COC(=N)CC(F)(F)F, 1.267
- methyl: CCC(=N)OC, 1.271
- cyclobutyl: COC(=N)CC1CCC1, 1.271
- phenyl: COC(=N)Cc1ccccc1, 1.267
- cyclopropyl: COC(=N)CC1CC1, 1.268